Calculated enthalpies of homolysis (isolated molecules, 298.15 K, machine-learned potential, ±0.5 kcal/mol)

**NC1CCCCC1C=O**

bond  radicals formed                         enthalpy of homolysis (kcal/mol)
N-H   [NH]C1CCCCC1C=O + [H] (hydrogen atom)   101.6
C-H   NC1[CH]CCCC1C=O + [H] (hydrogen atom)   100.1
C-H   NC1CC[CH]CC1C=O + [H] (hydrogen atom)   99.4
C-H   NC1CCC[CH]C1C=O + [H] (hydrogen atom)   99.2
C-H   NC1C[CH]CCC1C=O + [H] (hydrogen atom)   99.2
C-H   N[C]1CCCCC1C=O + [H] (hydrogen atom)    91.3
C-H   NC1CCCC[C]1C=O + [H] (hydrogen atom)    89.6
C-H   NC1CCCCC1[C]=O + [H] (hydrogen atom)    89.5
C-N   [NH2] (amino radical) + O=CC1[CH]CCCC1  88.0
C-C   NC1[CH]CCCC1 + [CH]=O (formyl radical)  84.6

**NC1CCCCC1CO**

bond  radicals formed                           enthalpy of homolysis (kcal/mol)
O-H   NC1CCCCC1C[O] + [H] (hydrogen atom)       107.0
N-H   [NH]C1CCCCC1CO + [H] (hydrogen atom)      100.9
C-H   NC1CCCC[C]1CO + [H] (hydrogen atom)       99.8
C-H   NC1[CH]CCCC1CO + [H] (hydrogen atom)      99.4
C-H   NC1CC[CH]CC1CO + [H] (hydrogen atom)      99.2
C-H   NC1C[CH]CCC1CO + [H] (hydrogen atom)      99.0
C-H   NC1CCC[CH]C1CO + [H] (hydrogen atom)      99.0
C-O   [CH2]C1CCCCC1N + [OH] (hydroxyl radical)  96.9
C-H   N[C]1CCCCC1CO + [H] (hydrogen atom)       93.2
C-H   NC1CCCCC1[CH]O + [H] (hydrogen atom)      92.9
C-N   [NH2] (amino radical) + OCC1[CH]CCCC1     89.6
C-C   NC1[CH]CCCC1 + [CH2]O                     89.4

**NC1CCCCC1F**

bond  radicals formed                       enthalpy of homolysis (kcal/mol)
C-F   NC1[CH]CCCC1 + [F] (fluorine atom)    116.7
N-H   [NH]C1CCCCC1F + [H] (hydrogen atom)   101.2
C-H   NC1CCC[CH]C1F + [H] (hydrogen atom)   100.3
C-H   NC1[CH]CCCC1F + [H] (hydrogen atom)   99.6
C-H   NC1CCCC[C]1F + [H] (hydrogen atom)    99.3
C-H   NC1C[CH]CCC1F + [H] (hydrogen atom)   99.3
C-H   NC1CC[CH]CC1F + [H] (hydrogen atom)   99.2
C-H   N[C]1CCCCC1F + [H] (hydrogen atom)    91.5
C-N   [NH2] (amino radical) + FC1[CH]CCCC1  88.2

**NC1CCCCC1N**

bond  radicals formed                       enthalpy of homolysis (kcal/mol)
N-H   [NH]C1CCCCC1N + [H] (hydrogen atom)   100.0
C-H   NC1[CH]CCCC1N + [H] (hydrogen atom)   99.2
C-H   NC1C[CH]CCC1N + [H] (hydrogen atom)   99.0
C-H   N[C]1CCCCC1N + [H] (hydrogen atom)    90.4
C-N   [NH2] (amino radical) + NC1[CH]CCCC1  88.2

**NC1CCCCC1S**

bond  radicals formed                         enthalpy of homolysis (kcal/mol)
N-H   [NH]C1CCCCC1S + [H] (hydrogen atom)     100.9
C-H   NC1[CH]CCCC1S + [H] (hydrogen atom)     99.7
C-H   NC1CCC[CH]C1S + [H] (hydrogen atom)     99.3
C-H   NC1CC[CH]CC1S + [H] (hydrogen atom)     99.2
C-H   NC1C[CH]CCC1S + [H] (hydrogen atom)     99.2
C-H   NC1CCCC[C]1S + [H] (hydrogen atom)      93.1
C-H   N[C]1CCCCC1S + [H] (hydrogen atom)      90.7
S-H   NC1CCCCC1[S] + [H] (hydrogen atom)      87.6
C-N   [NH2] (amino radical) + SC1[CH]CCCC1    87.4
C-S   NC1[CH]CCCC1 + [SH] (sulfanyl radical)  76.7

**NCC1CCCCC1O**

bond  radicals formed                          enthalpy of homolysis (kcal/mol)
O-H   NCC1CCCCC1[O] + [H] (hydrogen atom)      108.2
N-H   [NH]CC1CCCCC1O + [H] (hydrogen atom)     100.6
C-H   NCC1CCC[CH]C1O + [H] (hydrogen atom)     99.9
C-H   NC[C]1CCCCC1O + [H] (hydrogen atom)      99.3
C-O   NCC1[CH]CCCC1 + [OH] (hydroxyl radical)  99.3
C-H   NCC1C[CH]CCC1O + [H] (hydrogen atom)     99.2
C-H   NCC1CC[CH]CC1O + [H] (hydrogen atom)     99.1
C-H   NCC1[CH]CCCC1O + [H] (hydrogen atom)     98.8
C-H   N[CH]C1CCCCC1O + [H] (hydrogen atom)     94.0
C-H   NCC1CCCC[C]1O + [H] (hydrogen atom)      92.3
C-N   [NH2] (amino radical) + [CH2]C1CCCCC1O   88.9
C-C   [CH2]N + OC1[CH]CCCC1                    85.3